Calculated electron affinities of radicals (gas phase, 298.15 K, ±3 kJ/mol)

radical	anion	electron affinity (kJ/mol)
FC1=C[N]C(COc2ccc3ccccc3c2)=C1	Fc1c[n-]c(COc2ccc3ccccc3c2)c1	248.2
CCOCN(C)c1cncc2ncc3c(c12)N=C[N]3	CCOCN(C)c1cncc2ncc3[n-]cnc3c12	350.9